# Computed proton affinities (isolated molecules, 298.15 K, machine-learned potential, ±2 kJ/mol)

## CSC=C(CCl)C1CC1

ion formed: atom; proton affinity (kJ/mol)
- C[SH+]C=C(CCl)C1CC1: S; 841.5

## C[Si](C)(C)C(=CCN)C1CC1

- C[Si](C)(C)C(=CC[NH3+])C1CC1: N; 948.5

## C[Si](C)(C)C=C(C#N)C1CC1

- C[Si](C)(C)C=C(C#[NH+])C1CC1: N; 825.4

## Cc1ccc(C=C(CCO)C2CC2)cc1

- Cc1ccc(C=C(CC[OH2+])C2CC2)cc1: O; 846.0